## Conformers (computed, gas phase, atoms numbered as in the SMILES, hydrogens last, ±0.4 kJ/mol)

### CC(=O)c1cccc(CO)c1C(N)=O

conformer,shape,ΔE (kJ/mol)
1,C1-C2-C4-C5 56°; C7-C8-C9-O10 -95°; C8-C9-O10-H23 -67°; C8-C11-C12-N13 125°; C11-C12-N13-H24 174°; hydrogen bond O10-H···O14 1.95 Å; hydrogen bond N13-H···O3 2.00 Å,0.00
2,C1-C2-C4-C5 -117°; C7-C8-C9-O10 103°; C8-C9-O10-H23 68°; C8-C11-C12-N13 -131°; C11-C12-N13-H24 9°; hydrogen bond O10-H···O14 1.95 Å,0.44
3,C1-C2-C4-C5 -136°; C7-C8-C9-O10 103°; C8-C9-O10-H23 -57°; C8-C11-C12-N13 51°; C11-C12-N13-H24 -175°; hydrogen bond N13-H···O10 1.96 Å,7.60
4,C1-C2-C4-C5 -139°; C7-C8-C9-O10 98°; C8-C9-O10-H23 -172°; C8-C11-C12-N13 54°; C11-C12-N13-H24 -13°; hydrogen bond N13-H···O10 2.02 Å,12.54

### N#C[C@@H]1C[C@@H]1/C=C/Br

conformer,shape,ΔE (kJ/mol)
1,C4-C5-C6-C7 28°,0.00
2,C4-C5-C6-C7 -112°,2.64

### N#C[C@@H]1C[C@H]1/C=C/Br

conformer,shape,ΔE (kJ/mol)
1,C4-C5-C6-C7 -25°,0.00
2,C4-C5-C6-C7 99°,1.56